# Bond dissociation enthalpies (calculated, gas phase, 298.15 K, machine-learned potential, ±0.5 kcal/mol)

## O=Cc1ccc(Br)cc1

| bond | radicals formed | bond dissociation enthalpy (kcal/mol) |
| --- | --- | --- |
| C-H | O=Cc1[c]cc(Br)cc1 + [H] (hydrogen atom) | 115.1 |
| C-H | O=Cc1c[c]c(Br)cc1 + [H] (hydrogen atom) | 114.2 |
| C-C | [CH]=O (formyl radical) + Brc1cc[c]cc1 | 99.3 |
| C-H | O=[C]c1ccc(Br)cc1 + [H] (hydrogen atom) | 91.1 |
| C-Br | O=Cc1cc[c]cc1 + [Br] (bromine atom) | 81.9 |

## O=NOc1ccc(-c2ccccc2)cc1

| bond | radicals formed | bond dissociation enthalpy (kcal/mol) |
| --- | --- | --- |
| C-C | O=NOc1cc[c]cc1 + [c]1ccccc1 (phenyl radical) | 118.7 |
| C-H | O=NOc1[c]cc(-c2ccccc2)cc1 + [H] (hydrogen atom) | 114.0 |
| C-H | O=NOc1ccc(-c2cc[c]cc2)cc1 + [H] (hydrogen atom) | 113.1 |
| C-H | O=NOc1c[c]c(-c2ccccc2)cc1 + [H] (hydrogen atom) | 112.8 |
| C-H | O=NOc1ccc(-c2c[c]ccc2)cc1 + [H] (hydrogen atom) | 112.7 |
| C-H | O=NOc1ccc(-c2[c]cccc2)cc1 + [H] (hydrogen atom) | 112.5 |
| C-O | [O]N=O + [c]1ccc(-c2ccccc2)cc1 | 73.3 |
| N-O | [N]=O + [O]c1ccc(-c2ccccc2)cc1 | 17.9 |

## O=NOc1ccc(CO)cc1

| bond | radicals formed | bond dissociation enthalpy (kcal/mol) |
| --- | --- | --- |
| C-H | O=NOc1[c]cc(CO)cc1 + [H] (hydrogen atom) | 114.8 |
| C-H | O=NOc1c[c]c(CO)cc1 + [H] (hydrogen atom) | 112.9 |
| O-H | [O]Cc1ccc(ON=O)cc1 + [H] (hydrogen atom) | 105.3 |
| C-C | O=NOc1cc[c]cc1 + [CH2]O | 99.7 |
| C-H | O=NOc1ccc([CH]O)cc1 + [H] (hydrogen atom) | 83.0 |
| C-O | [CH2]c1ccc(ON=O)cc1 + [OH] (hydroxyl radical) | 81.1 |
| C-O | [O]N=O + OCc1cc[c]cc1 | 73.1 |
| N-O | [N]=O + [O]c1ccc(CO)cc1 | 19.2 |

## O=NOc1ccc(O)cc1

| bond | radicals formed | bond dissociation enthalpy (kcal/mol) |
| --- | --- | --- |
| C-H | O=NOc1[c]cc(O)cc1 + [H] (hydrogen atom) | 114.3 |
| C-H | O=NOc1c[c]c(O)cc1 + [H] (hydrogen atom) | 113.5 |
| C-O | O=NOc1cc[c]cc1 + [OH] (hydroxyl radical) | 111.4 |
| O-H | [O]c1ccc(ON=O)cc1 + [H] (hydrogen atom) | 85.9 |
| C-O | [O]N=O + Oc1cc[c]cc1 | 73.2 |
| N-O | [N]=O + [O]c1ccc(O)cc1 | 16.3 |

## O=P(O)(O)c1ccc(F)cc1

| bond | radicals formed | bond dissociation enthalpy (kcal/mol) |
| --- | --- | --- |
| C-F | O=P(O)(O)c1cc[c]cc1 + [F] (fluorine atom) | 126.7 |
| O-P | O=[P](O)c1ccc(F)cc1 + [OH] (hydroxyl radical) | 120.2 |
| C-H | O=P(O)(O)c1c[c]c(F)cc1 + [H] (hydrogen atom) | 115.6 |
| C-H | O=P(O)(O)c1[c]cc(F)cc1 + [H] (hydrogen atom) | 114.7 |
| O-H | [O]P(=O)(O)c1ccc(F)cc1 + [H] (hydrogen atom) | 114.6 |
| C-P | O=[P](O)O + Fc1cc[c]cc1 | 103.8 |

## O=S(=O)(O)Oc1ccc(C(F)(F)F)cc1

| bond | radicals formed | bond dissociation enthalpy (kcal/mol) |
| --- | --- | --- |
| C-F | O=S(=O)(O)Oc1ccc([C](F)F)cc1 + [F] (fluorine atom) | 118.9 |
| C-H | O=S(=O)(O)Oc1[c]cc(C(F)(F)F)cc1 + [H] (hydrogen atom) | 115.6 |
| C-H | O=S(=O)(O)Oc1c[c]c(C(F)(F)F)cc1 + [H] (hydrogen atom) | 114.7 |
| C-C | O=S(=O)(O)Oc1cc[c]cc1 + F[C](F)F | 110.1 |
| O-H | [O]S(=O)(=O)Oc1ccc(C(F)(F)F)cc1 + [H] (hydrogen atom) | 109.3 |
| C-O | [O]S(=O)(=O)O + FC(F)(F)c1cc[c]cc1 | 100.9 |
| O-S | O=[S](=O)Oc1ccc(C(F)(F)F)cc1 + [OH] (hydroxyl radical) | 92.5 |
| O-S | O=[S](=O)O + [O]c1ccc(C(F)(F)F)cc1 | 62.0 |